Calculated reaction thermochemistry (isolated molecules, 298.15 K, machine-learned potential, ±0.03 eV):

reaction: type, reaction enthalpy (eV), Gibbs energy of reaction (eV)
- C1CCC2CNC2CC1 + ClCl = ClC1CCCC2NCC2C1 + Cl: chlorination of a saturated carbon, -1.385, -1.356
- C1CCC2CNC2CC1 + ClCl = ClC1NC2CCCCCC12 + Cl: chlorination of a saturated carbon, -1.552, -1.532
- C1CCC2CNCC2C1 + ClCl = ClC1CCC2CNCC2C1 + Cl: chlorination of a saturated carbon, -1.410, -1.372
- C1CCC2CNCC2C1 + ClCl = ClC1CCCC2CNCC12 + Cl: chlorination of a saturated carbon, -1.417, -1.394
- C1CCC2COC2CC1 + ClCl = ClC1CCCC2COC2C1 + Cl: chlorination of a saturated carbon, -1.345, -1.319
- C1CCC2COC2CC1 + ClCl = ClC1CCCC2OCC2C1 + Cl: chlorination of a saturated carbon, -1.370, -1.335
- C1CCC2COCC2C1 + ClCl = ClC1CCCC2COCC12 + Cl: chlorination of a saturated carbon, -1.404, -1.380
- C1CCC2COCC2C1 + ClCl = ClC1OCC2CCCCC21 + Cl: chlorination of a saturated carbon, -1.555, -1.523